# Effects of one substituent, computed (isolated molecules, 298.15 K, from a machine-learned potential, ±0.5 kcal/mol)

## Bond dissociation enthalpy

substituent: molecule | product | bond dissociation enthalpy (kcal/mol)
azido: [N-]=[N+]=Nc1ccc([N+](=O)[O-])o1 | [N-]=[N+]=Nc1[c]cc([N+](=O)[O-])o1 + [H] | 122.2
H: O=[N+]([O-])c1ccco1 | O=[N+]([O-])c1c[c]co1 + [H] | 120.6
methylsulfonyl: CS(=O)(=O)c1ccc([N+](=O)[O-])o1 | CS(=O)(=O)c1[c]cc([N+](=O)[O-])o1 + [H] | 122.3
acetyl: CC(=O)c1ccc([N+](=O)[O-])o1 | CC(=O)c1[c]cc([N+](=O)[O-])o1 + [H] | 121.8
formyl: O=Cc1ccc([N+](=O)[O-])o1 | O=Cc1[c]cc([N+](=O)[O-])o1 + [H] | 121.7

## Deprotonation enthalpy

substituent: molecule | product | deprotonation enthalpy (kcal/mol)
fluoromethyl: N#CCC(N)CF | N#C[CH-]C(N)CF | 363.7
methoxymethyl: COCC(N)CC#N | COCC(N)[CH-]C#N | 368.9
methyl: CC(N)CC#N | CC(N)[CH-]C#N | 371.0
H: N#CCCN | N#C[CH-]CN | 370.2
2-thienyl: N#CCC(N)c1cccs1 | N#C[CH-]C(N)c1cccs1 | 366.3

vinyl: C=CCOC(=O)NCN | C=CCOC(=O)[N-]CN | 355.6
amino: NCNC(=O)OCN | NC[N-]C(=O)OCN | 356.7
trifluoromethyl: NCNC(=O)OCC(F)(F)F | NC[N-]C(=O)OCC(F)(F)F | 349.0
acetyl: CC(=O)COC(=O)NCN | CC(=O)COC(=O)[N-]CN | 350.7
methylthio: CSCOC(=O)NCN | CSCOC(=O)[N-]CN | 350.8